## Bond strengths, computed (gas phase, 298.15 K, ±0.02 eV)

### C#CCC(=O)N(C)C

{"bond": "C-C", "radicals_formed": "C#C[CH2] + CN(C)[C]=O", "bond_dissociation_enthalpy_ev": 3.153}
{"bond": "C-H", "radicals_formed": "C#C[CH]C(=O)N(C)C + [H]", "bond_dissociation_enthalpy_ev": 3.802}
{"bond": "C-N", "radicals_formed": "C#CCC(=O)[N]C + [CH3]", "bond_dissociation_enthalpy_ev": 3.850}
{"bond": "C-N", "radicals_formed": "C#CC[C]=O + C[N]C", "bond_dissociation_enthalpy_ev": 3.970}
{"bond": "C-H", "radicals_formed": "C#CCC(=O)N([CH2])C + [H]", "bond_dissociation_enthalpy_ev": 4.062}
{"bond": "C-C", "radicals_formed": "[C]#C + [CH2]C(=O)N(C)C", "bond_dissociation_enthalpy_ev": 5.238}
{"bond": "C-H", "radicals_formed": "[C]#CCC(=O)N(C)C + [H]", "bond_dissociation_enthalpy_ev": 5.789}

### C#CCC(=O)N(C)CC

{"bond": "C-C", "radicals_formed": "C#C[CH2] + CCN(C)[C]=O", "bond_dissociation_enthalpy_ev": 3.167}
{"bond": "C-C", "radicals_formed": "C#CCC(=O)N([CH2])C + [CH3]", "bond_dissociation_enthalpy_ev": 3.620}
{"bond": "C-H", "radicals_formed": "C#C[CH]C(=O)N(C)CC + [H]", "bond_dissociation_enthalpy_ev": 3.816}
{"bond": "C-N", "radicals_formed": "C#CCC(=O)[N]CC + [CH3]", "bond_dissociation_enthalpy_ev": 3.846}
{"bond": "C-N", "radicals_formed": "C#CCC(=O)[N]C + [CH2]C", "bond_dissociation_enthalpy_ev": 3.888}
{"bond": "C-N", "radicals_formed": "C#CC[C]=O + CC[N]C", "bond_dissociation_enthalpy_ev": 3.970}
{"bond": "C-H", "radicals_formed": "C#CCC(=O)N([CH2])CC + [H]", "bond_dissociation_enthalpy_ev": 3.999}
{"bond": "C-H", "radicals_formed": "C#CCC(=O)N(C)[CH]C + [H]", "bond_dissociation_enthalpy_ev": 4.043}
{"bond": "C-H", "radicals_formed": "C#CCC(=O)N(C)C[CH2] + [H]", "bond_dissociation_enthalpy_ev": 4.435}
{"bond": "C-C", "radicals_formed": "[C]#C + [CH2]C(=O)N(C)CC", "bond_dissociation_enthalpy_ev": 5.236}
{"bond": "C-H", "radicals_formed": "[C]#CCC(=O)N(C)CC + [H]", "bond_dissociation_enthalpy_ev": 5.787}

### C#CCC(=O)N(C)CF

{"bond": "C-C", "radicals_formed": "C#C[CH2] + CN([C]=O)CF", "bond_dissociation_enthalpy_ev": 3.199}
{"bond": "C-H", "radicals_formed": "C#C[CH]C(=O)N(C)CF + [H]", "bond_dissociation_enthalpy_ev": 3.822}
{"bond": "C-N", "radicals_formed": "C#CCC(=O)[N]CF + [CH3]", "bond_dissociation_enthalpy_ev": 4.003}
{"bond": "C-N", "radicals_formed": "C#CC[C]=O + C[N]CF", "bond_dissociation_enthalpy_ev": 4.036}
{"bond": "C-H", "radicals_formed": "C#CCC(=O)N([CH2])CF + [H]", "bond_dissociation_enthalpy_ev": 4.144}
{"bond": "C-N", "radicals_formed": "C#CCC(=O)[N]C + [CH2]F", "bond_dissociation_enthalpy_ev": 4.157}
{"bond": "C-H", "radicals_formed": "C#CCC(=O)N(C)[CH]F + [H]", "bond_dissociation_enthalpy_ev": 4.285}
{"bond": "C-F", "radicals_formed": "C#CCC(=O)N([CH2])C + [F]", "bond_dissociation_enthalpy_ev": 4.771}
{"bond": "C-C", "radicals_formed": "[C]#C + [CH2]C(=O)N(C)CF", "bond_dissociation_enthalpy_ev": 5.221}
{"bond": "C-H", "radicals_formed": "[C]#CCC(=O)N(C)CF + [H]", "bond_dissociation_enthalpy_ev": 5.799}

### C#CCC(=O)N(C)CS

{"bond": "C-S", "radicals_formed": "C#CCC(=O)N([CH2])C + [SH]", "bond_dissociation_enthalpy_ev": 3.019}
{"bond": "C-C", "radicals_formed": "C#C[CH2] + CN([C]=O)CS", "bond_dissociation_enthalpy_ev": 3.216}
{"bond": "C-N", "radicals_formed": "C#CCC(=O)[N]C + [CH2]S", "bond_dissociation_enthalpy_ev": 3.694}
{"bond": "C-H", "radicals_formed": "C#C[CH]C(=O)N(C)CS + [H]", "bond_dissociation_enthalpy_ev": 3.783}
{"bond": "S-H", "radicals_formed": "C#CCC(=O)N(C)C[S] + [H]", "bond_dissociation_enthalpy_ev": 3.837}
{"bond": "C-N", "radicals_formed": "C#CCC(=O)[N]CS + [CH3]", "bond_dissociation_enthalpy_ev": 3.918}
{"bond": "C-N", "radicals_formed": "C#CC[C]=O + C[N]CS", "bond_dissociation_enthalpy_ev": 4.024}
{"bond": "C-H", "radicals_formed": "C#CCC(=O)N(C)[CH]S + [H]", "bond_dissociation_enthalpy_ev": 4.049}
{"bond": "C-H", "radicals_formed": "C#CCC(=O)N([CH2])CS + [H]", "bond_dissociation_enthalpy_ev": 4.080}
{"bond": "C-C", "radicals_formed": "[C]#C + [CH2]C(=O)N(C)CS", "bond_dissociation_enthalpy_ev": 5.216}
{"bond": "C-H", "radicals_formed": "[C]#CCC(=O)N(C)CS + [H]", "bond_dissociation_enthalpy_ev": 5.795}

### C#CCCN(C)C(C)=O

{"bond": "C-C", "radicals_formed": "C#C[CH2] + [CH2]N(C)C(C)=O", "bond_dissociation_enthalpy_ev": 3.076}
{"bond": "C-C", "radicals_formed": "C#CCCN(C)[C]=O + [CH3]", "bond_dissociation_enthalpy_ev": 3.758}
{"bond": "C-N", "radicals_formed": "C#CCC[N]C(C)=O + [CH3]", "bond_dissociation_enthalpy_ev": 3.871}
{"bond": "C-H", "radicals_formed": "C#C[CH]CN(C)C(C)=O + [H]", "bond_dissociation_enthalpy_ev": 3.897}
{"bond": "C-N", "radicals_formed": "C#CCC[N]C + C[C]=O", "bond_dissociation_enthalpy_ev": 3.917}
{"bond": "C-N", "radicals_formed": "C#CC[CH2] + C[N]C(C)=O", "bond_dissociation_enthalpy_ev": 3.943}
{"bond": "C-H", "radicals_formed": "C#CCCN([CH2])C(C)=O + [H]", "bond_dissociation_enthalpy_ev": 3.994}
{"bond": "C-H", "radicals_formed": "C#CC[CH]N(C)C(C)=O + [H]", "bond_dissociation_enthalpy_ev": 4.086}
{"bond": "C-H", "radicals_formed": "C#CCCN(C)C([CH2])=O + [H]", "bond_dissociation_enthalpy_ev": 4.280}
{"bond": "C-C", "radicals_formed": "[C]#C + [CH2]CN(C)C(C)=O", "bond_dissociation_enthalpy_ev": 5.478}
{"bond": "C-H", "radicals_formed": "[C]#CCCN(C)C(C)=O + [H]", "bond_dissociation_enthalpy_ev": 5.769}

### C#CCN(C)C(=O)CC

{"bond": "C-N", "radicals_formed": "C#C[CH2] + CCC(=O)[N]C", "bond_dissociation_enthalpy_ev": 3.314}
{"bond": "C-H", "radicals_formed": "C#C[CH]N(C)C(=O)CC + [H]", "bond_dissociation_enthalpy_ev": 3.550}
{"bond": "C-C", "radicals_formed": "C#CCN(C)[C]=O + [CH2]C", "bond_dissociation_enthalpy_ev": 3.705}
{"bond": "C-C", "radicals_formed": "C#CCN(C)C([CH2])=O + [CH3]", "bond_dissociation_enthalpy_ev": 3.774}
{"bond": "C-N", "radicals_formed": "C#CC[N]C(=O)CC + [CH3]", "bond_dissociation_enthalpy_ev": 3.888}
{"bond": "C-N", "radicals_formed": "C#CC[N]C + CC[C]=O", "bond_dissociation_enthalpy_ev": 3.944}
{"bond": "C-H", "radicals_formed": "C#CCN([CH2])C(=O)CC + [H]", "bond_dissociation_enthalpy_ev": 4.026}
{"bond": "C-H", "radicals_formed": "C#CCN(C)C(=O)[CH]C + [H]", "bond_dissociation_enthalpy_ev": 4.095}
{"bond": "C-H", "radicals_formed": "C#CCN(C)C(=O)C[CH2] + [H]", "bond_dissociation_enthalpy_ev": 4.415}
{"bond": "C-C", "radicals_formed": "[C]#C + [CH2]N(C)C(=O)CC", "bond_dissociation_enthalpy_ev": 4.971}
{"bond": "C-H", "radicals_formed": "[C]#CCN(C)C(=O)CC + [H]", "bond_dissociation_enthalpy_ev": 5.762}

### C#CCN(C)C(=O)CN

{"bond": "C-N", "radicals_formed": "C#C[CH2] + C[N]C(=O)CN", "bond_dissociation_enthalpy_ev": 3.311}
{"bond": "C-C", "radicals_formed": "C#CCN(C)[C]=O + [CH2]N", "bond_dissociation_enthalpy_ev": 3.428}
{"bond": "C-H", "radicals_formed": "C#CCN(C)C(=O)[CH]N + [H]", "bond_dissociation_enthalpy_ev": 3.517}
{"bond": "C-H", "radicals_formed": "C#C[CH]N(C)C(=O)CN + [H]", "bond_dissociation_enthalpy_ev": 3.531}
{"bond": "C-N", "radicals_formed": "C#CCN(C)C([CH2])=O + [NH2]", "bond_dissociation_enthalpy_ev": 3.609}
{"bond": "C-N", "radicals_formed": "C#CC[N]C(=O)CN + [CH3]", "bond_dissociation_enthalpy_ev": 3.902}
{"bond": "C-N", "radicals_formed": "C#CC[N]C + NC[C]=O", "bond_dissociation_enthalpy_ev": 3.938}
{"bond": "C-H", "radicals_formed": "C#CCN([CH2])C(=O)CN + [H]", "bond_dissociation_enthalpy_ev": 4.040}
{"bond": "N-H", "radicals_formed": "C#CCN(C)C(=O)C[NH] + [H]", "bond_dissociation_enthalpy_ev": 4.336}
{"bond": "C-C", "radicals_formed": "[C]#C + [CH2]N(C)C(=O)CN", "bond_dissociation_enthalpy_ev": 4.980}
{"bond": "C-H", "radicals_formed": "[C]#CCN(C)C(=O)CN + [H]", "bond_dissociation_enthalpy_ev": 5.769}

### C#CCN(C)C(=O)CO

{"bond": "C-N", "radicals_formed": "C#C[CH2] + C[N]C(=O)CO", "bond_dissociation_enthalpy_ev": 3.384}
{"bond": "C-H", "radicals_formed": "C#C[CH]N(C)C(=O)CO + [H]", "bond_dissociation_enthalpy_ev": 3.575}
{"bond": "C-C", "radicals_formed": "C#CCN(C)[C]=O + [CH2]O", "bond_dissociation_enthalpy_ev": 3.683}
{"bond": "C-H", "radicals_formed": "C#CCN(C)C(=O)[CH]O + [H]", "bond_dissociation_enthalpy_ev": 3.690}
{"bond": "C-N", "radicals_formed": "C#CC[N]C(=O)CO + [CH3]", "bond_dissociation_enthalpy_ev": 3.973}
{"bond": "C-O", "radicals_formed": "C#CCN(C)C([CH2])=O + [OH]", "bond_dissociation_enthalpy_ev": 4.050}
{"bond": "C-H", "radicals_formed": "C#CCN([CH2])C(=O)CO + [H]", "bond_dissociation_enthalpy_ev": 4.071}
{"bond": "C-N", "radicals_formed": "C#CC[N]C + O=[C]CO", "bond_dissociation_enthalpy_ev": 4.103}
{"bond": "O-H", "radicals_formed": "C#CCN(C)C(=O)C[O] + [H]", "bond_dissociation_enthalpy_ev": 4.734}
{"bond": "C-C", "radicals_formed": "[C]#C + [CH2]N(C)C(=O)CO", "bond_dissociation_enthalpy_ev": 4.999}
{"bond": "C-H", "radicals_formed": "[C]#CCN(C)C(=O)CO + [H]", "bond_dissociation_enthalpy_ev": 5.781}